Computed enthalpies of homolysis (gas phase, 298.15 K, ±2 kJ/mol)

COP(=O)(O)OCO

| bond | radicals formed | enthalpy of homolysis (kJ/mol) |
| --- | --- | --- |
| O-P | CO[P](=O)OCO + [OH] (hydroxyl radical) | 519 |
| O-H | COP([O])(=O)OCO + [H] (hydrogen atom) | 488 |
| O-P | C[O] (methoxy radical) + O=[P](O)OCO | 476 |
| O-P | CO[P](=O)O + [O]CO | 473 |
| O-H | COP(=O)(O)OC[O] + [H] (hydrogen atom) | 451 |
| C-O | [CH2]OP(=O)(O)OC + [OH] (hydroxyl radical) | 430 |
| C-H | [CH2]OP(=O)(O)OCO + [H] (hydrogen atom) | 420 |
| C-O | COP([O])(=O)O + [CH2]O | 407 |
| C-H | COP(=O)(O)O[CH]O + [H] (hydrogen atom) | 406 |
| C-O | [CH3] (methyl radical) + [O]P(=O)(O)OCO | 389 |

COP(=O)(O)OCSC

| bond | radicals formed | enthalpy of homolysis (kJ/mol) |
| --- | --- | --- |
| O-P | CO[P](=O)OCSC + [OH] (hydroxyl radical) | 519 |
| O-H | COP([O])(=O)OCSC + [H] (hydrogen atom) | 486 |
| O-P | C[O] (methoxy radical) + CSCO[P](=O)O | 473 |
| O-P | CO[P](=O)O + CSC[O] | 465 |
| C-H | [CH2]OP(=O)(O)OCSC + [H] (hydrogen atom) | 423 |
| C-H | COP(=O)(O)O[CH]SC + [H] (hydrogen atom) | 404 |
| C-H | [CH2]SCOP(=O)(O)OC + [H] (hydrogen atom) | 398 |
| C-O | COP([O])(=O)O + [CH2]SC | 357 |
| C-O | [CH3] (methyl radical) + CSCOP([O])(=O)O | 337 |
| C-S | COP(=O)(O)OC[S] + [CH3] (methyl radical) | 314 |
| C-S | [CH2]OP(=O)(O)OC + C[S] | 311 |